**Tautomeric equilibria, computed (isolated molecules, 298.15 K, from a machine-learned potential, ±3 kJ/mol)**

{"tautomer_a": "O=C(OCCl)C(O)Br", "tautomer_b": "OC(Br)=C(O)OCCl", "delta_h_a_to_b_kj_per_mol": 116.3, "delta_g_a_to_b_kj_per_mol": 115.9}
{"tautomer_a": "O=C(OCCl)C(O)Br", "tautomer_b": "O=C(Br)C(O)OCCl", "delta_h_a_to_b_kj_per_mol": 36.0, "delta_g_a_to_b_kj_per_mol": 36.0}
{"tautomer_a": "C=C(C)CC(=O)ON=Cc1ccc(C)cc1", "tautomer_b": "C=C(C)C=C(O)ON=Cc1ccc(C)cc1", "delta_h_a_to_b_kj_per_mol": 73.3, "delta_g_a_to_b_kj_per_mol": 75.5}
{"tautomer_a": "C=C(C)CC(=O)ON=Cc1ccc(C)cc1", "tautomer_b": "C=C(C)CC(=O)ONC=c1ccc(=C)cc1", "delta_h_a_to_b_kj_per_mol": 120.5, "delta_g_a_to_b_kj_per_mol": 125.1}
{"tautomer_a": "C=C(C)CC(=O)ON=Cc1ccc(C)cc1", "tautomer_b": "C=C(C)C=C(O)ONC=c1ccc(=C)cc1", "delta_h_a_to_b_kj_per_mol": 210.3, "delta_g_a_to_b_kj_per_mol": 216.6}
{"tautomer_a": "C#CCN(C)C(=O)CC(F)(F)F", "tautomer_b": "C#CCN(C)C(O)=CC(F)(F)F", "delta_h_a_to_b_kj_per_mol": 75.4, "delta_g_a_to_b_kj_per_mol": 78.7}